Calculated conformers of COC(=O)[C@H]1CC[C@H]2C[C@H](CN)[C@@H](C(=O)c3nnns3)C[C@H]21 (isolated molecules, atoms numbered as in the SMILES, hydrogens last, ±0.1 kcal/mol)

| conformer | shape | relative energy (kcal/mol) |
| --- | --- | --- |
| 1 | C1-O2-C3-O4 0°; O2-C3-C5-C6 169°; C9-C10-C11-N12 67°; C10-C11-N12-H37 -171°; C10-C13-C14-O15 26°; C7 on C8 axial; C11 on C10 equatorial; C14 on C13 equatorial; C5 on C22 equatorial | 0.00 |
| 2 | C1-O2-C3-O4 -1°; O2-C3-C5-C6 168°; C9-C10-C11-N12 60°; C10-C11-N12-H37 164°; C10-C13-C14-O15 26°; C7 on C8 axial; C11 on C10 equatorial; C14 on C13 equatorial; C5 on C22 equatorial | 0.36 |
| 3 | C1-O2-C3-O4 0°; O2-C3-C5-C6 169°; C9-C10-C11-N12 60°; C10-C11-N12-H37 -75°; C10-C13-C14-O15 -121°; C7 on C8 axial; C11 on C10 equatorial; C14 on C13 equatorial; C5 on C22 equatorial | 1.30 |
| 4 | C1-O2-C3-O4 -1°; O2-C3-C5-C6 33°; C9-C10-C11-N12 60°; C10-C11-N12-H37 167°; C10-C13-C14-O15 70°; C7 on C8 axial; C11 on C10 equatorial; C14 on C13 equatorial; C5 on C22 equatorial | 1.92 |
| 5 | C1-O2-C3-O4 -1°; O2-C3-C5-C6 31°; C9-C10-C11-N12 62°; C10-C11-N12-H37 -62°; C10-C13-C14-O15 -122°; C7 on C8 axial; C11 on C10 equatorial; C14 on C13 equatorial; C5 on C22 equatorial | 2.14 |